## Bond lengths and angles (computed, gas phase, atoms numbered as in the SMILES, hydrogens last)

### O=CC[C@H](C[SiH3])c1ccc(Cl)cc1

bond	length (Å)
O1=C2	1.207
C2-C3	1.504
C3-C4	1.527
C4-C5	1.538
C5-Si6	1.877
C4-C7	1.511
C7:C8	1.393
C8:C9	1.391
C9:C10	1.386
C10-Cl11	1.731
C10:C12	1.389
C12:C13	1.388
C13:C7	1.396

angle	value (degrees)
O1-C2-C3	124.6
C2-C3-C4	114.1
C3-C4-C5	111.4
C3-C4-C7	111.0
C5-C4-C7	111.5
C4-C5-Si6	114.2
C4-C7-C8	120.6
C4-C7-C13	121.1
C8-C7-C13	118.3
C7-C8-C9	121.3
C8-C9-C10	119.1
C9-C10-Cl11	119.6
C9-C10-C12	120.9
Cl11-C10-C12	119.5

### O=CC[C@H](Cc1ccc(Cl)cc1)C(F)F

bond	length (Å)
O1=C2	1.208
C2-C3	1.503
C3-C4	1.521
C4-C5	1.535
C5-C6	1.504
C6:C7	1.396
C7:C8	1.388
C8:C9	1.389
C9-Cl10	1.731
C9:C11	1.387
C11:C12	1.391
C4-C13	1.509
C13-F14	1.361
C13-F15	1.365
C12:C6	1.393

angle	value (degrees)
O1-C2-C3	124.4
C2-C3-C4	113.0
C3-C4-C5	111.6
C3-C4-C13	110.9
C5-C4-C13	110.6
C4-C5-C6	112.9
C5-C6-C7	119.9
C5-C6-C12	121.5
C7-C6-C12	118.6
C6-C7-C8	121.1
C7-C8-C9	119.1
C8-C9-Cl10	119.4
C8-C9-C11	121.0
Cl10-C9-C11	119.5

### O=CC[C@H](Cc1ccc(Cl)cc1)C1CC1

bond	length (Å)
O1=C2	1.208
C2-C3	1.501
C3-C4	1.523
C4-C5	1.542
C5-C6	1.504
C6:C7	1.396
C7:C8	1.390
C8:C9	1.388
C9-Cl10	1.733
C9:C11	1.387
C11:C12	1.391
C4-C13	1.509
C13-C14	1.500
C14-C15	1.507
C12:C6	1.396
C15-C13	1.501

angle	value (degrees)
O1-C2-C3	124.9
C2-C3-C4	115.5
C3-C4-C5	112.9
C3-C4-C13	109.6
C5-C4-C13	112.1
C4-C5-C6	114.2
C5-C6-C7	121.2
C5-C6-C12	120.7
C7-C6-C12	118.1
C6-C7-C8	121.4
C7-C8-C9	119.1
C8-C9-Cl10	119.5
C8-C9-C11	120.9
Cl10-C9-C11	119.6

### O=CC[C@H](Cc1ccc(Cl)cc1)[C@H]1CO1

bond	length (Å)
O1=C2	1.208
C2-C3	1.503
C3-C4	1.521
C4-C5	1.535
C5-C6	1.504
C6:C7	1.396
C7:C8	1.388
C8:C9	1.389
C9-Cl10	1.732
C9:C11	1.387
C11:C12	1.392
C4-C13	1.503
C13-C14	1.459
C14-O15	1.434
C12:C6	1.393
O15-C13	1.429

angle	value (degrees)
O1-C2-C3	124.4
C2-C3-C4	113.8
C3-C4-C5	111.7
C3-C4-C13	110.1
C5-C4-C13	110.5
C4-C5-C6	112.2
C5-C6-C7	119.7
C5-C6-C12	121.8
C7-C6-C12	118.5
C6-C7-C8	121.1
C7-C8-C9	119.1
C8-C9-Cl10	119.5
C8-C9-C11	121.0
Cl10-C9-C11	119.5